**Calculated vibrations of C[S@@](=O)C1=NOCC1, C4H7NO2S (isolated molecules, harmonic)**

Harmonic vibrations (cm^-1): 47, 113, 168, 186, 212, 291, 361, 378, 451, 522, 699, 706, 860, 880, 906, 956, 964, 979, 1019, 1081, 1111, 1138, 1200, 1252, 1326, 1336, 1372, 1449, 1466, 1490, 1522, 1621, 3056, 3058, 3062, 3137, 3151, 3168, 3172
Zero-point energy: 71.3 kcal/mol
Entropy at 298.15 K (vibrations below 60 cm^-1 counted as 60): 378.8 J/(mol K)
Rotational constants (GHz): 3.758, 1.235, 0.995